**Bond dissociation enthalpies, calculated (gas phase, 298.15 K, some bonds left out, ±2 kJ/mol)**

CC(=O)Oc1ccc(C(C)(C)C)nc1:

bond: radicals formed | bond dissociation enthalpy (kJ/mol)
- C-C: methyl radical, [CH3] + CC(C)(C)c1ccc(O[C]=O)cn1 | 392.5
- C-O: acetyl radical, C[C]=O + CC(C)(C)c1ccc([O])cn1 | 316.7
- C-O: CC([O])=O + CC(C)(C)c1cc[c]cn1 | 418.1
- C-C: CC(=O)Oc1cc[c]nc1 + tert-butyl radical, C[C](C)C | 404.8
- C-C: C[C](C)c1ccc(OC(C)=O)cn1 + methyl radical, [CH3] | 318.2
- C-H: [CH2]C(=O)Oc1ccc(C(C)(C)C)nc1 + hydrogen atom, [H] | 412.0
- C-H: CC(=O)Oc1[c]cc(C(C)(C)C)nc1 + hydrogen atom, [H] | 472.4
- C-H: CC(=O)Oc1c[c]c(C(C)(C)C)nc1 + hydrogen atom, [H] | 467.0
- C-H: [CH2]C(C)(C)c1ccc(OC(C)=O)cn1 + hydrogen atom, [H] | 427.9
- C-H: CC(=O)Oc1[c]nc(C(C)(C)C)cc1 + hydrogen atom, [H] | 448.4

NC(C(=O)NCC(F)(F)F)c1ccccc1:

- C-N: amino radical, [NH2] + O=C([CH]c1ccccc1)NCC(F)(F)F | 318.1
- C-C: N[CH]c1ccccc1 + O=[C]NCC(F)(F)F | 302.4
- C-N: NC([C]=O)c1ccccc1 + [NH]CC(F)(F)F | 420.3
- C-N: [NH]C(=O)C(N)c1ccccc1 + [CH2]C(F)(F)F | 414.7
- C-C: [CH2]NC(=O)C(N)c1ccccc1 + F[C](F)F | 388.4
- C-F: NC(C(=O)NC[C](F)F)c1ccccc1 + fluorine atom, [F] | 535.9
- C-C: N[CH]C(=O)NCC(F)(F)F + phenyl radical, [c]1ccccc1 | 377.3
- N-H: [NH]C(C(=O)NCC(F)(F)F)c1ccccc1 + hydrogen atom, [H] | 422.6
- C-H: N[C](C(=O)NCC(F)(F)F)c1ccccc1 + hydrogen atom, [H] | 320.9
- N-H: NC(C(=O)[N]CC(F)(F)F)c1ccccc1 + hydrogen atom, [H] | 460.5
- C-H: NC(C(=O)N[CH]C(F)(F)F)c1ccccc1 + hydrogen atom, [H] | 394.8
- C-H: NC(C(=O)NCC(F)(F)F)c1[c]cccc1 + hydrogen atom, [H] | 469.8
- C-H: NC(C(=O)NCC(F)(F)F)c1c[c]ccc1 + hydrogen atom, [H] | 471.1
- C-H: NC(C(=O)NCC(F)(F)F)c1cc[c]cc1 + hydrogen atom, [H] | 472.7

OB(O)PCF:

- B-O: hydroxyl radical, [OH] + O[B]PCF | 619.2
- B-P: O[B]O + FC[PH] | 356.7
- C-P: OB(O)[PH] + [CH2]F | 302.1
- C-F: [CH2]PB(O)O + fluorine atom, [F] | 442.4
- P-H: OB(O)[P]CF + hydrogen atom, [H] | 347.9
- C-H: OB(O)P[CH]F + hydrogen atom, [H] | 403.2